A relaxed molecule, calculated positions (Å). Atoms in the order of the SMILES, hydrogens last

atom x y z
C1 -1.104 -2.198 -1.239
C2 -0.487 -1.016 -1.283
C3 0.580 -0.688 -2.285
C4 -0.814 0.094 -0.333
C5 -1.724 -0.212 0.868
O6 -2.818 -0.681 1.028
N7 -0.765 0.216 1.754
C8 0.255 0.440 0.730
O9 0.725 1.742 0.621
C10 1.590 2.089 1.685
H11 -0.841 -2.979 -1.939
H12 -1.893 -2.398 -0.528
H13 0.268 0.148 -2.913
H14 1.503 -0.383 -1.790
H15 0.794 -1.542 -2.925
H16 -1.108 1.003 -0.860
H17 -0.696 0.053 2.745
H18 1.088 -0.267 0.798
H19 2.444 1.408 1.731
H20 1.062 2.070 2.640
H21 1.943 3.098 1.494

Bonds of each atom but hydrogen, with their lengths:
C1: C2 1.334, H11 1.081, H12 1.081
C2: C1 1.334, C3 1.500, C4 1.497
C3: C2 1.500, H13 1.091, H14 1.091, H15 1.088
C4: C2 1.497, C5 1.538, C8 1.547, H16 1.091
C5: C4 1.538, O6 1.201, N7 1.374
O6: C5 1.201
N7: C5 1.374, C8 1.463, H17 1.007
C8: C4 1.547, N7 1.463, O9 1.389, H18 1.095
O9: C8 1.389, C10 1.414
C10: O9 1.414, H19 1.093, H20 1.091, H21 1.086

Double bonds: C1=C2, C5=O6

SMILES: C=C(C)[C@H]1C(=O)N[C@@H]1OC